# Calculated conformers (isolated molecules, atoms numbered as in the SMILES, hydrogens last, from a machine-learned potential, ±0.4 kJ/mol)

## FC(F)(F)O[C@@H]1O[C@@H]2CC[C@H](Oc3cn[nH]c3)[C@]23CCCCC[C@H]13

conformer	shape	ΔE (kJ/mol)
1	F1-C2-O5-C6 55°; C2-O5-C6-O7 -92°; C10-C11-O12-C13 73°; C11-O12-C13-C14 -178°	0.00
2	F1-C2-O5-C6 176°; C2-O5-C6-O7 -97°; C10-C11-O12-C13 75°; C11-O12-C13-C14 2°	0.49
3	F1-C2-O5-C6 -66°; C2-O5-C6-O7 -93°; C10-C11-O12-C13 73°; C11-O12-C13-C14 -179°	1.69
4	F1-C2-O5-C6 175°; C2-O5-C6-O7 -93°; C10-C11-O12-C13 75°; C11-O12-C13-C14 -2°	2.21
5	F1-C2-O5-C6 174°; C2-O5-C6-O7 -94°; C10-C11-O12-C13 68°; C11-O12-C13-C14 58°	5.54

## FC(F)(F)O[C@@H]1OC[C@@H]2CCCC[C@@H]21

conformer	shape	ΔE (kJ/mol)
1	F1-C2-O5-C6 -63°; C2-O5-C6-O7 -86°; C8 on C9 equatorial; C6 on C14 axial	0.00
2	F1-C2-O5-C6 -65°; C2-O5-C6-O7 -89°; C8 on C9 axial; C6 on C14 equatorial	6.74
3	F1-C2-O5-C6 -58°; C2-O5-C6-O7 -138°; C8 on C9 axial; C6 on C14 equatorial	9.61
4	F1-C2-O5-C6 -169°; C2-O5-C6-O7 -72°	9.74
5	F1-C2-O5-C6 -178°; C2-O5-C6-O7 -83°	9.87

## FC(F)(F)O[C@@H]1OC[C@@H]2CCCC[C@H]21

conformer	shape	ΔE (kJ/mol)
1	F1-C2-O5-C6 55°; C2-O5-C6-O7 -88°; C8 on C9 equatorial; C6 on C14 equatorial	0.00
2	F1-C2-O5-C6 164°; C2-O5-C6-O7 33°; C8 on C9 equatorial; C6 on C14 equatorial	12.04
3	F1-C2-O5-C6 -66°; C2-O5-C6-O7 -88°	21.65

## FC(F)(F)O[C@@H]1OC[C@H]2CCCC[C@@H]21

conformer	shape	ΔE (kJ/mol)
1	F1-C2-O5-C6 57°; C2-O5-C6-O7 -90°; C8 on C9 equatorial; C6 on C14 equatorial	0.00
2	F1-C2-O5-C6 -160°; C2-O5-C6-O7 -59°; C8 on C9 equatorial; C6 on C14 equatorial	0.89
3	F1-C2-O5-C6 -44°; C2-O5-C6-O7 54°; C8 on C9 equatorial; C6 on C14 equatorial	21.93
4	F1-C2-O5-C6 -67°; C2-O5-C6-O7 -92°	22.99

## FC(F)(F)O[C@@H]1OC[C@H]2CCCC[C@H]21

conformer	shape	ΔE (kJ/mol)
1	F1-C2-O5-C6 -177°; C2-O5-C6-O7 -81°; C8 on C9 axial; C6 on C14 equatorial	0.00
2	F1-C2-O5-C6 176°; C2-O5-C6-O7 -88°; C8 on C9 equatorial; C6 on C14 axial	2.48
3	F1-C2-O5-C6 -58°; C2-O5-C6-O7 -137°; C8 on C9 axial; C6 on C14 equatorial	2.91
4	F1-C2-O5-C6 46°; C2-O5-C6-O7 33°; C8 on C9 equatorial; C6 on C14 axial	15.91

## FC(F)(F)O[C@@H]1OCCC[C@@H]1Oc1cccn1C[C@@H]1NCCCS1

conformer	shape	ΔE (kJ/mol)
1	F1-C2-O5-C6 -162°; C2-O5-C6-O7 -68°; C10-C11-O12-C13 158°; C11-O12-C13-C14 -14°; C16-N17-C18-C19 61°	0.00
2	F1-C2-O5-C6 178°; C2-O5-C6-O7 -96°; C10-C11-O12-C13 82°; C11-O12-C13-C14 13°; C16-N17-C18-C19 109°	0.59
3	F1-C2-O5-C6 79°; C2-O5-C6-O7 -62°; C10-C11-O12-C13 89°; C11-O12-C13-C14 -8°; C16-N17-C18-C19 100°	2.46
4	F1-C2-O5-C6 -49°; C2-O5-C6-O7 -74°; C10-C11-O12-C13 162°; C11-O12-C13-C14 89°; C16-N17-C18-C19 99°	4.20
5	F1-C2-O5-C6 -63°; C2-O5-C6-O7 -95°; C10-C11-O12-C13 62°; C11-O12-C13-C14 -94°; C16-N17-C18-C19 60°	7.62